A distorted molecule: calculated positions (Å) and forces (eV/Å, ±0.009); atoms in the order of the SMILES, hydrogens last

# CC(=O)N/C=C/CO

Energy above the relaxed shape: 6.731 eV

{"atoms": ["C", "C", "O", "N", "C", "C", "C", "O", "H", "H", "H", "H", "H", "H", "H", "H", "H"],
 "positions": [[1.453, -2.326, 1.865], [0.612, -1.765, 0.42], [0.835, -2.472, -0.545], [0.345, -0.515, 0.671], [-0.344, 0.153, -0.482], [-1.037, 1.303, -0.272], [-1.247, 2.069, -1.682], [-0.706, 3.211, -1.804], [1.173, -1.92, 2.886], [0.993, -3.486, 2.142], [2.503, -2.207, 1.806], [0.314, -0.129, 1.779], [-0.168, -0.437, -1.504], [-0.829, 1.873, 0.442], [-2.443, 2.584, -1.261], [-1.48, 1.16, -2.497], [0.084, 2.923, -1.967]],
 "forces": [[-4.709, -2.728, 1.22], [5.835, -4.329, 4.56], [-1.748, 1.394, -0.223], [-2.96, 3.802, 0.14], [0.74, -0.509, 1.224], [1.633, -4.489, -10.014], [-11.342, -5.664, 4.722], [-2.192, 5.185, -0.466], [-0.055, 0.551, -1.285], [1.974, 2.848, -1.43], [0.949, -0.46, -0.648], [-0.113, -1.607, -4.555], [-0.609, 1.413, 2.593], [0.91, 4.464, 6.491], [2.083, -2.176, -1.934], [1.091, 2.931, 1.316], [8.519, -0.624, -1.712]]}

Bond to hydrogen, length, relaxed length, force on H away from its neighbour:
C1–H9 1.134 1.088 -0.946
C1–H10 1.278 1.086 -3.605
C1–H11 1.058 1.089 0.926
N4–H12 1.174 1.004 -4.825
C5–H13 1.193 1.082 -3.010
C6–H14 0.937 1.084 7.864
C7–H15 1.369 1.089 -3.234
C7–H16 1.243 1.094 -3.211
O8–H17 0.857 0.959 8.393